Calculated bond strengths (isolated molecules, 298.15 K, some bonds left out, from a machine-learned potential, ±0.5 kcal/mol):

CSN1CCOC(C(N)=O)C1

bond	radicals formed	bond dissociation enthalpy (kcal/mol)
N-H	CSN1CCOC(C([NH])=O)C1 + [H] (hydrogen atom)	116.3
C-N	CSN1CCOC([C]=O)C1 + [NH2] (amino radical)	102.4
C-H	CSN1C[CH]OC(C(N)=O)C1 + [H] (hydrogen atom)	98.2
C-H	[CH2]SN1CCOC(C(N)=O)C1 + [H] (hydrogen atom)	94.3
C-H	CSN1[CH]C(C(N)=O)OCC1 + [H] (hydrogen atom)	94.0
C-H	CSN1[CH]COC(C(N)=O)C1 + [H] (hydrogen atom)	93.7
C-C	CSN1C[CH]OCC1 + N[C]=O	87.3
N-S	C[S] + NC(=O)C1C[N]CCO1	62.2
C-S	[CH3] (methyl radical) + NC(=O)C1CN([S])CCO1	59.1

CSN1CCOC(C=O)C1

bond	radicals formed	bond dissociation enthalpy (kcal/mol)
C-H	CSN1C[CH]OC(C=O)C1 + [H] (hydrogen atom)	97.9
C-H	CSN1[CH]COC(C=O)C1 + [H] (hydrogen atom)	95.1
C-H	[CH2]SN1CCOC(C=O)C1 + [H] (hydrogen atom)	94.4
C-H	CSN1[CH]C(C=O)OCC1 + [H] (hydrogen atom)	93.7
C-H	CSN1CCOC([C]=O)C1 + [H] (hydrogen atom)	90.1
C-C	CSN1C[CH]OCC1 + [CH]=O (formyl radical)	80.6
N-S	C[S] + O=CC1C[N]CCO1	62.1
C-S	[CH3] (methyl radical) + O=CC1CN([S])CCO1	59.1

CSN1CCOC(CN)C1

bond	radicals formed	bond dissociation enthalpy (kcal/mol)
N-H	CSN1CCOC(C[NH])C1 + [H] (hydrogen atom)	99.7
C-H	CSN1C[CH]OC(CN)C1 + [H] (hydrogen atom)	95.9
C-H	CSN1CCO[C](CN)C1 + [H] (hydrogen atom)	95.4
C-H	[CH2]SN1CCOC(CN)C1 + [H] (hydrogen atom)	93.7
C-H	CSN1[CH]COC(CN)C1 + [H] (hydrogen atom)	92.2
C-H	CSN1[CH]C(CN)OCC1 + [H] (hydrogen atom)	91.9
C-H	CSN1CCOC([CH]N)C1 + [H] (hydrogen atom)	90.5
C-N	[CH2]C1CN(SC)CCO1 + [NH2] (amino radical)	85.5
C-C	CSN1C[CH]OCC1 + [CH2]N	81.3
N-S	C[S] + NCC1C[N]CCO1	60.0
C-S	[CH3] (methyl radical) + NCC1CN([S])CCO1	56.7

CSN1CCOC(CO)C1

bond	radicals formed	bond dissociation enthalpy (kcal/mol)
O-H	CSN1CCOC(C[O])C1 + [H] (hydrogen atom)	106.5
C-H	CSN1C[CH]OC(CO)C1 + [H] (hydrogen atom)	98.5
C-H	CSN1CCO[C](CO)C1 + [H] (hydrogen atom)	97.1
C-H	CSN1CCOC([CH]O)C1 + [H] (hydrogen atom)	96.6
C-O	[CH2]C1CN(SC)CCO1 + [OH] (hydroxyl radical)	95.9
C-H	[CH2]SN1CCOC(CO)C1 + [H] (hydrogen atom)	95.0
C-H	CSN1[CH]C(CO)OCC1 + [H] (hydrogen atom)	94.8
C-H	CSN1[CH]COC(CO)C1 + [H] (hydrogen atom)	93.8
C-C	CSN1C[CH]OCC1 + [CH2]O	87.5
N-S	C[S] + OCC1C[N]CCO1	61.7
C-S	[CH3] (methyl radical) + OCC1CN([S])CCO1	58.5